Computed enthalpies of homolysis (isolated molecules, 298.15 K, machine-learned potential, ±2 kJ/mol)

CC(C)(C)C1CC(O)CCC1=O:

bond: radicals formed, enthalpy of homolysis (kJ/mol)
C-C: C[C](C)C (tert-butyl radical) + O=C1[CH]CC(O)CC1, 317.7
C-C: [CH3] (methyl radical) + C[C](C)C1CC(O)CCC1=O, 354.7
C-H: CC(C)(C)[C]1CC(O)CCC1=O + [H] (hydrogen atom), 372.9
C-H: CC(C)(C)C1CC(O)C[CH]C1=O + [H] (hydrogen atom), 386.2
C-H: CC(C)(C)C1C[C](O)CCC1=O + [H] (hydrogen atom), 396.5
C-O: CC(C)(C)C1C[CH]CCC1=O + [OH] (hydroxyl radical), 401.4
C-H: CC(C)(C)C1CC(O)[CH]CC1=O + [H] (hydrogen atom), 415.0
C-H: CC(C)(C)C1[CH]C(O)CCC1=O + [H] (hydrogen atom), 416.5
C-H: [CH2]C(C)(C)C1CC(O)CCC1=O + [H] (hydrogen atom), 425.2
O-H: CC(C)(C)C1CC([O])CCC1=O + [H] (hydrogen atom), 445.0

CC(C)(C)C1CC([N+](=O)[O-])CCC1=O:

C-N: CC(C)(C)C1C[CH]CCC1=O + O=[N+][O-], 259.5
C-C: C[C](C)C (tert-butyl radical) + O=C1[CH]CC([N+](=O)[O-])CC1, 319.0
C-C: [CH3] (methyl radical) + C[C](C)C1CC([N+](=O)[O-])CCC1=O, 357.6
C-H: CC(C)(C)[C]1CC([N+](=O)[O-])CCC1=O + [H] (hydrogen atom), 374.4
C-H: CC(C)(C)C1CC([N+](=O)[O-])C[CH]C1=O + [H] (hydrogen atom), 388.2
C-H: CC(C)(C)C1C[C]([N+](=O)[O-])CCC1=O + [H] (hydrogen atom), 398.9
C-H: CC(C)(C)C1CC([N+](=O)[O-])[CH]CC1=O + [H] (hydrogen atom), 412.4
C-H: CC(C)(C)C1[CH]C([N+](=O)[O-])CCC1=O + [H] (hydrogen atom), 414.1
C-H: [CH2]C(C)(C)C1CC([N+](=O)[O-])CCC1=O + [H] (hydrogen atom), 425.1

CC(C)(C)C1CC(c2ccccc2)CCC1=O:

C-C: C[C](C)C (tert-butyl radical) + O=C1[CH]CC(c2ccccc2)CC1, 315.8
C-C: [CH3] (methyl radical) + C[C](C)C1CC(c2ccccc2)CCC1=O, 357.9
C-H: CC(C)(C)C1C[C](c2ccccc2)CCC1=O + [H] (hydrogen atom), 370.1
C-H: CC(C)(C)[C]1CC(c2ccccc2)CCC1=O + [H] (hydrogen atom), 372.6
C-H: CC(C)(C)C1CC(c2ccccc2)C[CH]C1=O + [H] (hydrogen atom), 385.7
C-H: CC(C)(C)C1[CH]C(c2ccccc2)CCC1=O + [H] (hydrogen atom), 409.7
C-H: CC(C)(C)C1CC(c2ccccc2)[CH]CC1=O + [H] (hydrogen atom), 419.2
C-H: [CH2]C(C)(C)C1CC(c2ccccc2)CCC1=O + [H] (hydrogen atom), 425.2
C-C: CC(C)(C)C1C[CH]CCC1=O + [c]1ccccc1 (phenyl radical), 427.3
C-H: CC(C)(C)C1CC(c2[c]cccc2)CCC1=O + [H] (hydrogen atom), 468.3
C-H: CC(C)(C)C1CC(c2c[c]ccc2)CCC1=O + [H] (hydrogen atom), 470.8
C-H: CC(C)(C)C1CC(c2cc[c]cc2)CCC1=O + [H] (hydrogen atom), 472.6